Geometry, calculated (isolated molecules, Å, at the energy minimum)

N#Cc1ccc([C@@H]2C(=O)N[C@@H]2Br)cc1, C10H7BrN2O

21
N#Cc1ccc([C@@H]2C(=O)N[C@@H]2Br)cc1
N -0.7670 -3.3379 3.9829
C -0.6430 -2.5446 3.1484
C -0.4873 -1.5594 2.1173
C -1.0240 -1.7856 0.8507
C -0.8705 -0.8300 -0.1447
C -0.1846 0.3543 0.1157
C 0.0273 1.3809 -0.9496
C -0.6322 1.1691 -2.3290
O -1.7431 0.9817 -2.7336
N 0.5845 1.2950 -2.9595
C 1.3639 1.3883 -1.7612
Br 2.5497 -0.1267 -1.4539
C 0.3386 0.5766 1.3905
C 0.1963 -0.3723 2.3892
H -1.5572 -2.7033 0.6512
H -1.2980 -1.0032 -1.1217
H -0.1855 2.3820 -0.5730
H 0.8607 1.1782 -3.9208
H 1.9963 2.2640 -1.6728
H 0.8686 1.4964 1.6000
H 0.6064 -0.2035 3.3739

Rotational constants (GHz): 0.870, 0.326, 0.267

N#Cc1ccc([C@@H]2C(=O)N[C@H]2Br)cc1, C10H7BrN2O

21
N#Cc1ccc([C@@H]2C(=O)N[C@H]2Br)cc1
N -4.0570 3.2793 0.8333
C -3.1179 2.6238 0.6620
C -1.9565 1.8090 0.4511
C -0.7031 2.2643 0.8578
C 0.4155 1.4682 0.6529
C 0.2988 0.2207 0.0443
C 1.5071 -0.6351 -0.1641
C 1.6611 -1.2900 -1.5598
O 1.8004 -0.9012 -2.6809
N 1.5342 -2.5479 -1.0096
C 1.4358 -2.0980 0.3488
Br 2.9251 -2.6309 1.4922
C -0.9610 -0.2217 -0.3666
C -2.0851 0.5615 -0.1644
H -0.6114 3.2314 1.3295
H 1.3880 1.8202 0.9685
H 2.4180 -0.1327 0.1520
H 1.6888 -3.4669 -1.3913
H 0.5412 -2.3933 0.8857
H -1.0631 -1.1810 -0.8580
H -3.0589 0.2204 -0.4832

Rotational constants (GHz): 1.122, 0.227, 0.205

N#Cc1ccc([C@@H]2C(=O)N[C@H]2CCO)cc1, C12H12N2O2

28
N#Cc1ccc([C@@H]2C(=O)N[C@H]2CCO)cc1
N -4.8060 -3.9698 -1.3982
C -4.0323 -3.1825 -1.0476
C -3.0709 -2.2116 -0.6114
C -1.7335 -2.5805 -0.4575
C -0.8082 -1.6386 -0.0340
C -1.1979 -0.3263 0.2377
C -0.1994 0.6830 0.7169
C -0.3796 2.1388 0.2342
O -1.2424 2.9719 0.3402
N 0.8417 2.1243 -0.3668
C 1.1904 0.7571 0.0240
C 2.4047 0.6257 0.9203
C 3.7047 0.8233 0.1713
O 3.6789 2.1182 -0.4229
C -2.5376 0.0328 0.0817
C -3.4714 -0.9023 -0.3415
H -1.4309 -3.5959 -0.6680
H 0.2271 -1.9293 0.0870
H -0.1050 0.6512 1.8047
H 1.4242 2.8550 -0.7417
H 1.2732 0.0919 -0.8390
H 2.4130 -0.3727 1.3648
H 2.3316 1.3520 1.7324
H 4.5496 0.7325 0.8572
H 3.8060 0.0552 -0.6016
H 4.5169 2.2694 -0.8620
H -2.8394 1.0510 0.2851
H -4.5076 -0.6239 -0.4655

Rotational constants (GHz): 1.220, 0.243, 0.211